Calculated reaction enthalpies from bond strengths (isolated molecules, 298.15 K, bond dissociation enthalpies in kJ/mol, ±2 kJ/mol):

CC(C)(C)N1CC1CF + hydrogen ([H][H]) -> fluoromethane (CF) + CC(C)(C)N1CC1; broken C-C in CC(C)(C)N1CC1CF 403.9, H-H in hydrogen ([H][H]) 435.4; formed C-H in fluoromethane (CF) 422.7, C-H in CC(C)(C)N1CC1 430.8; ΔH 839.3 - 853.5 = -14.2 kJ/mol

CC(=O)c1c[nH]cn1 + hydrogen bromide (Br) -> CC(=O)Br + imidazole (c1c[nH]cn1); broken C-C in CC(=O)c1c[nH]cn1 441.4, Br-H in hydrogen bromide (Br) 364.7; formed C-Br in CC(=O)Br 290.0, C-H in imidazole (c1c[nH]cn1) 491.7; ΔH 806.1 - 781.7 = 24.4 kJ/mol

C#CCC1NC(=O)C1CCl + chlorine (ClCl) -> chloromethylacetylene (C#CCCl) + O=C1NC(Cl)C1CCl; broken C-C in C#CCC1NC(=O)C1CCl 333.3, Cl-Cl in chlorine (ClCl) 242.0; formed C-Cl in chloromethylacetylene (C#CCCl) 291.3, C-Cl in O=C1NC(Cl)C1CCl 352.2; ΔH 575.3 - 643.5 = -68.2 kJ/mol

CC(=O)Oc1cc(S(C)=O)[nH]n1 + hydrogen sulfide (S) -> CS(=O)c1cc(S)n[nH]1 + acetic acid (CC(=O)O); broken C-O in CC(=O)Oc1cc(S(C)=O)[nH]n1 437.0, S-H in hydrogen sulfide (S) 380.5; formed C-S in CS(=O)c1cc(S)n[nH]1 385.7, O-H in acetic acid (CC(=O)O) 457.3; ΔH 817.5 - 843.0 = -25.5 kJ/mol